Computed enthalpies of isomers (gas phase, 298.15 K, ±1.1 kJ/mol):

C10H13ClN4O

{"isomer": "NC(=O)[C@H](N)[C@@H]1CCNc2c1ccnc2Cl", "delta_h_relative_to_the_lowest_isomer_listed_kj_per_mol": 1}
{"isomer": "NC(=O)[C@H](N)[C@H]1CCNc2c1ccnc2Cl", "delta_h_relative_to_the_lowest_isomer_listed_kj_per_mol": 0}

C14H16O3

{"isomer": "COc1ccc([C@H]2COC(=O)[C@H]2C2CC2)cc1", "delta_h_relative_to_the_lowest_isomer_listed_kj_per_mol": 3}
{"isomer": "COc1ccc([C@H]2COC(=O)[C@@H]2C2CC2)cc1", "delta_h_relative_to_the_lowest_isomer_listed_kj_per_mol": 0}

C10H12N2O2

{"isomer": "N[C@H]1CC[C@H]1c1ccc([N+](=O)[O-])cc1", "delta_h_relative_to_the_lowest_isomer_listed_kj_per_mol": 7}
{"isomer": "N[C@H]1CC[C@@H]1c1ccc([N+](=O)[O-])cc1", "delta_h_relative_to_the_lowest_isomer_listed_kj_per_mol": 0}

C14H20N4O6

{"isomer": "CC(=O)[C@H]1[C@H](C=O)[C@@](O)(C(=O)n2cncn2)C[C@H](O)CC[C@@H]1NO", "delta_h_relative_to_the_lowest_isomer_listed_kj_per_mol": 16}
{"isomer": "CC(=O)[C@H]1[C@H](NO)CC[C@@H](O)C[C@@](O)(C(=O)n2cncn2)[C@H]1C=O", "delta_h_relative_to_the_lowest_isomer_listed_kj_per_mol": 6}
{"isomer": "CC(=O)[C@H]1[C@H](C=O)[C@@](O)(C(=O)n2cncn2)C[C@@H](O)CC[C@@H]1NO", "delta_h_relative_to_the_lowest_isomer_listed_kj_per_mol": 3}
{"isomer": "CC(=O)[C@H]1[C@@H](NO)CC[C@H](O)C[C@@](O)(C(=O)n2cncn2)[C@@H]1C=O", "delta_h_relative_to_the_lowest_isomer_listed_kj_per_mol": 0}